# Bond dissociation enthalpy by substituent, computed (isolated molecules, 298.15 K, machine-learned potential, ±0.02 eV)

| substituent | molecule | product | bond dissociation enthalpy (eV) |
| --- | --- | --- | --- |
| dimethylamino | CN(C)CCCCCS | [CH2]CN(C)C + [CH2]CCS | 3.847 |
| methylthio | CSCCCCCS | [CH2]CSC + [CH2]CCS | 3.811 |
| mercapto | SCCCCCS | [CH2]CS + [CH2]CCS | 3.812 |
| cyano | N#CCCCCCS | [CH2]CC#N + [CH2]CCS | 3.924 |
| methoxy | COCCCCCS | [CH2]COC + [CH2]CCS | 3.895 |
| isopropyl | CC(C)CCCCCS | [CH2]CC(C)C + [CH2]CCS | 3.837 |
| fluoro | FCCCCCS | [CH2]CF + [CH2]CCS | 3.901 |
| hydroxymethyl | OCCCCCCS | [CH2]CCO + [CH2]CCS | 3.858 |

| substituent | molecule | product | bond dissociation enthalpy (eV) |
| --- | --- | --- | --- |
| formyl | O=C=C(C=O)Cc1ccc(Cl)cc1 | O=C=C([CH]c1ccc(Cl)cc1)C=O + [H] | 3.615 |
| H | O=C=CCc1ccc(Cl)cc1 | O=C=C[CH]c1ccc(Cl)cc1 + [H] | 3.445 |
| methylsulfonyl | CS(=O)(=O)C(=C=O)Cc1ccc(Cl)cc1 | CS(=O)(=O)C(=C=O)[CH]c1ccc(Cl)cc1 + [H] | 3.636 |
| dimethylamino | CN(C)C(=C=O)Cc1ccc(Cl)cc1 | CN(C)C(=C=O)[CH]c1ccc(Cl)cc1 + [H] | 3.476 |
| chloro | O=C=C(Cl)Cc1ccc(Cl)cc1 | O=C=C(Cl)[CH]c1ccc(Cl)cc1 + [H] | 3.607 |
| 4-chlorophenyl | O=C=C(Cc1ccc(Cl)cc1)c1ccc(Cl)cc1 | O=C=C([CH]c1ccc(Cl)cc1)c1ccc(Cl)cc1 + [H] | 3.560 |

| substituent | molecule | product | bond dissociation enthalpy (eV) |
| --- | --- | --- | --- |
| cyclopropyl | ClCCC(Cc1ccccc1)C1CC1 | [CH2]Cl + [CH2]C(Cc1ccccc1)C1CC1 | 3.878 |
| methoxy | COC(CCCl)Cc1ccccc1 | [CH2]C(Cc1ccccc1)OC + [CH2]Cl | 3.907 |
| carbamoyl | NC(=O)C(CCCl)Cc1ccccc1 | [CH2]C(Cc1ccccc1)C(N)=O + [CH2]Cl | 3.934 |
| acetoxy | CC(=O)OC(CCCl)Cc1ccccc1 | [CH2]C(Cc1ccccc1)OC(C)=O + [CH2]Cl | 3.909 |
| acetamido | CC(=O)NC(CCCl)Cc1ccccc1 | [CH2]C(Cc1ccccc1)NC(C)=O + [CH2]Cl | 3.907 |
| hydroxymethyl | OCC(CCCl)Cc1ccccc1 | [CH2]C(CO)Cc1ccccc1 + [CH2]Cl | 3.851 |